Calculated forces (kJ/mol/Å, ±0.9) and positions (Å), distorted molecules. Atoms in the order of the SMILES, hydrogens last

## C=CCCC(=O)O[C@H](C=C)CC#N

Energy above the relaxed shape: 867.6 kJ/mol

atom Fx Fy Fz x y z
C1 -1534.1 -342.1 677.8 -1.069 -0.063 -2.443
C2 1504.9 494.2 -1006.2 -0.235 0.333 -3.136
C3 -61.5 -206.1 -122.5 1.288 -0.055 -2.818
C4 -560.1 384.9 7.4 1.563 -0.889 -1.507
C5 395.8 -471.0 -546.7 1.020 0.149 -0.289
O6 -21.9 296.9 147.7 1.508 1.216 -0.302
O7 -4.4 116.4 199.3 0.343 -0.543 0.555
C8 -1029.6 -874.9 -330.7 0.139 0.317 1.733
C9 36.7 -232.5 525.7 -0.255 -0.647 2.742
C10 -484.2 -383.2 -102.1 0.337 -0.660 4.010
C11 -401.7 244.4 -529.2 -1.032 1.081 1.406
C12 3175.6 2148.4 1368.3 -2.382 0.274 0.902
N13 -2837.4 -2037.8 -1270.1 -3.121 -0.267 0.566
H14 28.6 -57.9 41.6 -1.043 -0.585 -1.522
H15 195.8 -57.2 124.2 -2.177 0.184 -2.813
H16 -75.3 -140.1 208.0 -0.219 0.976 -4.127
H17 72.7 76.8 40.5 1.839 0.850 -2.855
H18 -89.9 90.3 96.3 1.725 -0.685 -3.683
H19 30.1 -61.6 -43.0 0.897 -1.729 -1.393
H20 303.6 -69.0 65.0 2.553 -1.060 -1.430
H21 962.7 631.5 301.9 0.845 0.772 2.019
H22 73.6 103.1 -73.8 -1.077 -1.404 2.657
H23 146.1 225.7 -272.1 -0.108 -1.418 4.913
H24 253.5 205.1 106.9 1.051 0.013 4.212
H25 -41.2 116.3 199.0 -1.423 1.682 2.144
H26 -38.6 -200.8 186.9 -0.827 1.880 0.511

## Cc1ccc(CNC(=O)Cc2ccncc2)cc1

Energy above the relaxed shape: 69.1 kJ/mol

atom Fx Fy Fz x y z
C1 50.1 -165.3 132.7 -3.583 -1.146 1.732
C2 -90.2 110.8 154.3 -2.083 -1.253 1.505
C3 126.8 -51.9 -80.3 -1.609 -2.034 0.490
C4 65.5 148.8 205.1 -0.243 -2.160 0.266
C5 34.6 -151.4 -223.5 0.660 -1.450 1.145
C6 72.2 -205.8 -77.1 2.146 -1.450 0.828
N7 -86.6 -223.6 -140.2 2.485 -0.419 -0.149
C8 95.7 383.3 279.9 2.553 0.828 0.217
O9 -46.5 -86.5 -201.9 2.742 1.201 1.408
C10 -110.8 -38.6 -86.2 2.413 1.883 -0.880
C11 126.9 -17.3 113.8 0.992 1.746 -1.525
C12 -85.3 17.0 24.4 0.845 1.651 -2.886
C13 21.3 -14.8 89.5 -0.437 1.528 -3.394
N14 -140.3 -3.5 -109.6 -1.500 1.464 -2.618
C15 -71.1 -46.4 76.4 -1.367 1.545 -1.315
C16 118.9 68.7 -30.4 -0.148 1.635 -0.717
C17 7.7 68.6 63.6 0.178 -0.687 2.166
C18 -117.9 -7.2 48.0 -1.183 -0.574 2.350
H19 56.4 106.2 -41.6 -4.015 -2.130 2.102
H20 8.3 30.1 38.9 -3.843 -0.397 2.458
H21 -67.4 27.8 -139.8 -4.089 -0.903 0.849
H22 -57.1 -24.5 -29.9 -2.267 -2.569 -0.154
H23 23.4 -39.8 -58.3 0.148 -2.778 -0.501
H24 -88.7 162.6 93.9 2.512 -2.454 0.344
H25 -14.5 14.4 -7.7 2.760 -1.299 1.715
H26 37.9 2.7 65.9 2.081 -0.569 -1.082
H27 -37.1 12.2 50.6 3.174 1.742 -1.676
H28 18.6 -30.4 4.3 2.500 2.880 -0.441
H29 111.7 3.2 -75.4 1.657 1.725 -3.541
H30 -10.1 -1.6 -111.8 -0.619 1.441 -4.427
H31 28.5 12.0 -34.7 -2.271 1.461 -0.699
H32 12.0 -10.4 91.3 -0.070 1.734 0.333
H33 -4.4 -15.9 -9.4 0.862 -0.128 2.799
H34 11.3 -33.2 -75.1 -1.556 0.005 3.218

## CC#C[C@H](Br)CC

Energy above the relaxed shape: 486.2 kJ/mol

atom Fx Fy Fz x y z
C1 296.9 375.2 -48.9 -0.928 -1.449 -2.788
C2 674.6 490.1 653.2 -0.363 -0.587 -1.680
C3 -1051.0 -875.7 -1309.9 0.436 0.018 -0.668
C4 203.2 380.5 566.3 1.045 0.844 0.110
Br5 305.6 -163.0 117.3 2.458 -0.230 0.686
C6 -678.9 -302.2 -434.8 0.342 1.284 1.467
C7 -414.2 541.9 -622.9 -0.429 0.033 2.267
H8 -34.7 -71.5 -30.1 -0.227 -2.236 -2.970
H9 -410.9 -230.8 103.1 -1.754 -1.529 -2.240
H10 57.6 -104.6 73.5 -1.175 -0.759 -3.651
H11 -28.7 80.6 -21.5 1.578 1.648 -0.359
H12 445.7 333.4 373.0 1.044 1.789 1.860
H13 64.4 -99.6 142.6 -0.413 2.022 0.984
H14 -3.8 82.7 25.5 -1.177 0.274 2.999
H15 115.4 11.8 176.3 -1.031 -0.394 1.359
H16 459.1 -448.5 237.0 0.210 -0.559 2.638